Computed electron affinities of radicals (gas phase, 298.15 K, from a machine-learned potential, ±3 kJ/mol):

{"radical": "[CH2]C(=O)CNS(=O)(=O)c1cccc(S(C)(=O)=O)c1", "anion": "[CH2-]C(=O)CNS(=O)(=O)c1cccc(S(C)(=O)=O)c1", "electron_affinity_kj_per_mol": 306}
{"radical": "CC(=O)[CH]NS(=O)(=O)c1cccc(S(C)(=O)=O)c1", "anion": "CC(=O)[CH-]NS(=O)(=O)c1cccc(S(C)(=O)=O)c1", "electron_affinity_kj_per_mol": 272}
{"radical": "CC(=O)C[N]S(=O)(=O)c1cccc(S(C)(=O)=O)c1", "anion": "CC(=O)C[N-]S(=O)(=O)c1cccc(S(C)(=O)=O)c1", "electron_affinity_kj_per_mol": 381}
{"radical": "[CH2]S(=O)(=O)c1cccc(S(=O)(=O)NCC(C)=O)c1", "anion": "[CH2-]S(=O)(=O)c1cccc(S(=O)(=O)NCC(C)=O)c1", "electron_affinity_kj_per_mol": 280}